## Calculated conformers of C#CCOCN(C)C (gas phase, atoms numbered as in the SMILES, hydrogens last, ±0.4 kJ/mol)

conformer: shape | ΔE (kJ/mol)
- 1: C2-C3-O4-C5 66°; C3-O4-C5-N6 66°; O4-C5-N6-C7 -166° | 0.0
- 2: C2-C3-O4-C5 69°; C3-O4-C5-N6 -178°; O4-C5-N6-C7 65° | 0.8
- 3: C2-C3-O4-C5 -180°; C3-O4-C5-N6 -179°; O4-C5-N6-C7 64° | 5.0
- 4: C2-C3-O4-C5 -177°; C3-O4-C5-N6 -65°; O4-C5-N6-C7 -66° | 5.1